Calculated reaction energies (isolated molecules, 298.15 K, ±0.03 eV):

reaction: type, heat of reaction (eV)
COCC1CCC(N)C1=O + hydroxylamine (NO) → COCC1CCC(N)C1=NO + water (O): oxime formation, -0.421
COCC1CCC(N)C1=O + hydrogen cyanide (C#N) → COCC1CCC(N)C1(O)C#N: addition of hydrogen cyanide to the carbonyl group, -0.610
COCC1CCC(N)C1=O + hydrogen ([H][H]) → COCC1CCC(N)C1O: hydrogenation of the C=O bond, -0.629
COCC1CCC(N)C1=O + methanol (CO) → COCC1CCC(N)C1(O)OC: addition of methanol to the carbonyl group, -0.410
COCC1CCC(N)C1=O + methylamine (CN) → CN=C1C(N)CCC1COC + water (O): imine formation with methylamine, 0.003
COCC1CCC(N)C1=O + methane (C) → CC1CCC(N)C1=O + dimethyl ether (COC): exchange of groups with methane, 0.262
COCC1CCC(N)C1=O + water (O) → COCC1CCC(N)C1(O)O: hydration of the carbonyl group, -0.377
COCC1CCC(N)C1=O + chlorine (ClCl) → COCC1CCC(N)(Cl)C1=O + hydrogen chloride (Cl): chlorination of a saturated carbon, -1.538
CS(=O)(=O)C=CP + 1,3-butadiene (C=CC=C) → CS(=O)(=O)C1CC=CCC1P: Diels-Alder reaction with 1,3-butadiene, -1.731
CS(=O)(=O)C=CP + bromine (BrBr) → CS(=O)(=O)C(Br)C(P)Br: addition of bromine to the C=C bond, -0.977
CS(=O)(=O)C=CP + water (O) → CS(=O)(=O)C(O)CP: addition of water to the C=C bond, -0.584
CS(=O)(=O)C=CP + chlorine (ClCl) → O=S(=O)(C=CP)CCl + hydrogen chloride (Cl): chlorination of a saturated carbon, -0.995
CS(=O)(=O)C=CP + hydrogen chloride (Cl) → CS(=O)(=O)CC(P)Cl: addition of hydrogen chloride to the C=C bond, -0.602
CS(=O)(=O)C=CP + water (O) → CS(=O)(=O)CC(O)P: addition of water to the C=C bond, -0.494
CS(=O)(=O)C=CP + hydrogen bromide (Br) → CS(=O)(=O)CC(P)Br: addition of hydrogen bromide to the C=C bond, -0.687
CS(=O)(=O)C=CP + hydrogen chloride (Cl) → CS(=O)(=O)C(Cl)CP: addition of hydrogen chloride to the C=C bond, -0.604
CP(C)C1CC1C#N + chlorine (ClCl) → CP(CCl)C1CC1C#N + hydrogen chloride (Cl): chlorination of a saturated carbon, -1.152
CP(C)C1CC1C#N + hydrogen ([H][H]) → CP(C)CCCC#N: opening of the three-membered ring with hydrogen, -1.465
CP(C)C1CC1C#N + methane (C) → hydrogen cyanide (C#N) + CC1CC1P(C)C: exchange of groups with methane, 0.415
CP(C)C1CC1C#N + hydrogen ([H][H]) → CC(CC#N)P(C)C: opening of the three-membered ring with hydrogen, -1.477
CP(C)C1CC1C#N + chlorine (ClCl) → CP(C)C1C(Cl)C1C#N + hydrogen chloride (Cl): chlorination of a saturated carbon, -1.106
CP(C)C1CC1C#N + water (O) → CP(C)C1CC1C(N)=O: addition of water to the C≡N bond, -0.850
NCCPc1ccncc1 + chlorine (ClCl) → NCC(Cl)Pc1ccncc1 + hydrogen chloride (Cl): chlorination of a saturated carbon, -1.282
NCCPc1ccncc1 + chlorine (ClCl) → NCCPc1ccnc(Cl)c1 + hydrogen chloride (Cl): chlorination of the aromatic ring, -1.337
NCCPc1ccncc1 + methane (C) → ethylamine (CCN) + CPc1ccncc1: exchange of groups with methane, 0.123
NCCPc1ccncc1 + nitric acid (O[N+](=O)[O-]) → NCCPc1ccnc([N+](=O)[O-])c1 + water (O): nitration of the aromatic ring with nitric acid, -1.264
NCCPc1ccncc1 + methane (C) → CCPc1ccncc1 + methylamine (CN): exchange of groups with methane, 0.208
NCCPc1ccncc1 + chlorine (ClCl) → NCCPc1ccncc1Cl + hydrogen chloride (Cl): chlorination of the aromatic ring, -1.275
NCCPc1ccncc1 + nitric acid (O[N+](=O)[O-]) → NCCPc1ccncc1[N+](=O)[O-] + water (O): nitration of the aromatic ring with nitric acid, -1.150
NCCPc1ccncc1 + chlorine (ClCl) → NC(Cl)CPc1ccncc1 + hydrogen chloride (Cl): chlorination of a saturated carbon, -1.569
OCCC(O)c1nc(Cl)co1 + methane (C) → Cc1nc(Cl)co1 + OCCCO: exchange of groups with methane, 0.183
OCCC(O)c1nc(Cl)co1 → OCC=Cc1nc(Cl)co1 + water (O): loss of water, 0.370
OCCC(O)c1nc(Cl)co1 → O=C(CCO)c1nc(Cl)co1 + hydrogen ([H][H]): loss of hydrogen from the alcohol, 0.699
OCCC(O)c1nc(Cl)co1 + chlorine (ClCl) → OCCC(O)c1nc(Cl)c(Cl)o1 + hydrogen chloride (Cl): chlorination of the aromatic ring, -1.063
OCCC(O)c1nc(Cl)co1 + chlorine (ClCl) → OCC(Cl)C(O)c1nc(Cl)co1 + hydrogen chloride (Cl): chlorination of a saturated carbon, -1.254
OCCC(O)c1nc(Cl)co1 → O=CCC(O)c1nc(Cl)co1 + hydrogen ([H][H]): loss of hydrogen from the alcohol, 0.782
OCCC(O)c1nc(Cl)co1 + methane (C) → CC(O)c1nc(Cl)co1 + ethanol (CCO): exchange of groups with methane, 0.172
OCCC(O)c1nc(Cl)co1 + nitric acid (O[N+](=O)[O-]) → O=[N+]([O-])c1oc(C(O)CCO)nc1Cl + water (O): nitration of the aromatic ring with nitric acid, -0.844
CC(=O)CSCCc1ccccc1 + methanol (CO) → COC(C)(O)CSCCc1ccccc1: addition of methanol to the carbonyl group, -0.408
CC(=O)CSCCc1ccccc1 + hydroxylamine (NO) → CC(CSCCc1ccccc1)=NO + water (O): oxime formation, -0.497
CC(=O)CSCCc1ccccc1 + chlorine (ClCl) → O=C(CCl)CSCCc1ccccc1 + hydrogen chloride (Cl): chlorination of a saturated carbon, -1.085
CC(=O)CSCCc1ccccc1 + nitric acid (O[N+](=O)[O-]) → CC(=O)CSCCc1ccc([N+](=O)[O-])cc1 + water (O): nitration of the aromatic ring with nitric acid, -1.350
CC(=O)CSCCc1ccccc1 + nitric acid (O[N+](=O)[O-]) → CC(=O)CSCCc1ccccc1[N+](=O)[O-] + water (O): nitration of the aromatic ring with nitric acid, -1.199
CC(=O)CSCCc1ccccc1 + chlorine (ClCl) → CC(=O)CSC(Cl)Cc1ccccc1 + hydrogen chloride (Cl): chlorination of a saturated carbon, -1.258
CC(=O)CSCCc1ccccc1 + methylamine (CN) → CN=C(C)CSCCc1ccccc1 + water (O): imine formation with methylamine, -0.063
CC(=O)CSCCc1ccccc1 + chlorine (ClCl) → CC(=O)CSCCc1ccc(Cl)cc1 + hydrogen chloride (Cl): chlorination of the aromatic ring, -1.282